# Computed isomers (gas phase, 298.15 K)

## C17H21BO4S (±1.4 kJ/mol)

isomer: ΔH relative to the lowest isomer listed (kJ/mol)
C=C[C@H]1SC[C@H](C(=O)Oc2ccccc2)[C@@H]2C[C@H](B(O)O)C[C@@H]21: 0.0
C=C[C@H]1SC[C@H](C(=O)Oc2ccccc2)[C@@H]2C[C@H](B(O)O)C[C@H]21: 1.8
C=C[C@H]1SC[C@H](C(=O)Oc2ccccc2)[C@@H]2C[C@@H](B(O)O)C[C@H]21: 6.6
C=C[C@H]1SC[C@@H](C(=O)Oc2ccccc2)[C@H]2C[C@@H](B(O)O)C[C@H]21: 22.0

## C15H20 (±3 kJ/mol)

CC1(/C=C/c2ccccc2)CCCCC1: 0.0
C=C[C@@H]1CC[C@@H](Cc2ccccc2)CC1: 11.8
C=CC[C@H]1CC[C@@H](c2ccc(C)cc2)C1: 31.0
C=C(/C=C/C(C)(C)C)c1ccc(C)cc1: 48.2
CC(C)(C)C1=C[C@H](Cc2ccccc2)C1: 96.0

## C4H7ClO2 (±1.4 kJ/mol)

CC1(Cl)OCCO1: 0.0
ClC[C@H]1COCO1: 45.8
OCC[C@H]1O[C@@H]1Cl: 105.9
CO[C@H]1O[C@H]1CCl: 129.0
ClCC1COOC1: 256.1

## C11H9NO (±1 kJ/mol)

N#C/C=C/C=C/C=C/c1ccco1: 0.0
N#C/C=C/C=C\C=C\c1ccco1: 6.6
N#C/C=C/C=C/C=C\c1ccco1: 6.9
N#C/C=C/C=C\C=C/c1ccco1: 15.5

## C8H13NO4 (±2 kJ/mol)

CC(=O)CN(C)C(=O)COC(C)=O: 0.0
COC(=O)[C@H]1C[C@H](N(C)C)OC1=O: 22.2
CO/C(COC(C)=O)=N/CC(C)=O: 72.6
COC(=O)C/C(=N\CC(C)=O)OC: 79.7
COC(=O)/C=C/C(=O)OCN(C)C: 87.1
COC(=O)CC(CC#N)(OC)OC: 105.6

## C3H8BFO3S (±0.8 kJ/mol)

C[S@](=O)[C@H](F)CB(O)O: 0.0
C[S@](=O)[C@@H](F)CB(O)O: 9.6